Computed conformers (gas phase, atoms numbered as in the SMILES, hydrogens last, from a machine-learned potential, ±0.1 kcal/mol)

CC(=O)C/C(Cc1cccs1)=N/O

conformer	shape	relative energy (kcal/mol)
1	C1-C2-C4-C5 -163°; C2-C4-C5-C6 61°; C4-C5-C6-C7 22°; C5-C6-C7-C8 -98°; C5-N12-O13-H24 179°	0.00
2	C1-C2-C4-C5 171°; C2-C4-C5-C6 -64°; C4-C5-C6-C7 -35°; C5-C6-C7-C8 -83°; C5-N12-O13-H24 -179°	0.75
3	C1-C2-C4-C5 -90°; C2-C4-C5-C6 -73°; C4-C5-C6-C7 -81°; C5-C6-C7-C8 105°; C5-N12-O13-H24 -178°	1.07
4	C1-C2-C4-C5 -91°; C2-C4-C5-C6 -72°; C4-C5-C6-C7 -70°; C5-C6-C7-C8 103°; C5-N12-O13-H24 -179°	1.12
5	C1-C2-C4-C5 180°; C2-C4-C5-C6 -68°; C4-C5-C6-C7 -77°; C5-C6-C7-C8 -71°; C5-N12-O13-H24 177°	1.48

CC(=O)C/C(Cc1cccs1)=N\O

conformer	shape	relative energy (kcal/mol)
1	C1-C2-C4-C5 -95°; C2-C4-C5-C6 -80°; C4-C5-C6-C7 -62°; C5-C6-C7-C8 112°; C5-N12-O13-H24 176°	0.00
2	C1-C2-C4-C5 156°; C2-C4-C5-C6 -46°; C4-C5-C6-C7 -44°; C5-C6-C7-C8 108°; C5-N12-O13-H24 -178°	0.04
3	C1-C2-C4-C5 -37°; C2-C4-C5-C6 120°; C4-C5-C6-C7 -68°; C5-C6-C7-C8 95°; C5-N12-O13-H24 -180°	0.44
4	C1-C2-C4-C5 166°; C2-C4-C5-C6 83°; C4-C5-C6-C7 61°; C5-C6-C7-C8 59°; C5-N12-O13-H24 180°	0.71
5	C1-C2-C4-C5 -164°; C2-C4-C5-C6 -84°; C4-C5-C6-C7 -62°; C5-C6-C7-C8 -65°; C5-N12-O13-H24 180°	0.71

CC(=O)C/C(N)=N/O

conformer	shape	relative energy (kcal/mol)
1	C1-C2-C4-C5 -112°; C2-C4-C5-N6 -65°; C4-C5-N6-H14 27°; C5-N7-O8-H16 180°; hydrogen bond N6-H···O3 2.25 Å	0.00
2	C1-C2-C4-C5 150°; C2-C4-C5-N6 56°; C4-C5-N6-H14 -170°; C5-N7-O8-H16 -180°; hydrogen bond N6-H···O3 2.13 Å	0.11
3	C1-C2-C4-C5 65°; C2-C4-C5-N6 57°; C4-C5-N6-H14 23°; C5-N7-O8-H16 177°	0.81
4	C1-C2-C4-C5 -168°; C2-C4-C5-N6 -52°; C4-C5-N6-H14 38°; C5-N7-O8-H16 179°; hydrogen bond N6-H···O3 2.14 Å	1.11

CC(=O)CC/C(=N/O)C(=O)O

conformer	shape	relative energy (kcal/mol)
1	C1-C2-C4-C5 -162°; C2-C4-C5-C6 68°; C4-C5-C6-N7 3°; C6-N7-O8-H19 173°; C5-C6-C9-O10 -11°; hydrogen bond O11-H···O8 1.74 Å	0.00
2	C1-C2-C4-C5 -178°; C2-C4-C5-C6 -63°; C4-C5-C6-N7 -45°; C6-N7-O8-H19 -180°; C5-C6-C9-O10 106°; hydrogen bond O11-H···O3 1.83 Å	0.53
3	C1-C2-C4-C5 -173°; C2-C4-C5-C6 -51°; C4-C5-C6-N7 135°; C6-N7-O8-H19 173°; C5-C6-C9-O10 -18°; hydrogen bond O11-H···O8 1.76 Å	0.69
4	C1-C2-C4-C5 -92°; C2-C4-C5-C6 173°; C4-C5-C6-N7 106°; C6-N7-O8-H19 179°; C5-C6-C9-O10 -6°; hydrogen bond O11-H···O8 1.72 Å	1.37

CC(=O)CC/C(=N\O)C(=O)O

conformer	shape	relative energy (kcal/mol)
1	C1-C2-C4-C5 179°; C2-C4-C5-C6 -180°; C4-C5-C6-N7 -95°; C6-N7-O8-H19 -178°; C5-C6-C9-O10 -1°; hydrogen bond O11-H···N7 2.03 Å	0.00
2	C1-C2-C4-C5 167°; C2-C4-C5-C6 -53°; C4-C5-C6-N7 161°; C6-N7-O8-H19 -178°; C5-C6-C9-O10 -5°; hydrogen bond O11-H···N7 1.98 Å	0.01
3	C1-C2-C4-C5 -168°; C2-C4-C5-C6 -54°; C4-C5-C6-N7 -66°; C6-N7-O8-H19 -178°; C5-C6-C9-O10 8°; hydrogen bond O11-H···N7 2.03 Å	0.57
4	C1-C2-C4-C5 -88°; C2-C4-C5-C6 -55°; C4-C5-C6-N7 -83°; C6-N7-O8-H19 180°; C5-C6-C9-O10 3°; hydrogen bond O11-H···N7 2.04 Å	0.62

CC(=O)CC/C(=N/O)S(C)(=O)=O

conformer	shape	relative energy (kcal/mol)
1	C1-C2-C4-C5 167°; C2-C4-C5-C6 -65°; C4-C5-C6-N7 -25°; C6-N7-O8-H20 11°; C5-C6-S9-C10 -88°; hydrogen bond O8-H···O11 1.77 Å	0.00
2	C1-C2-C4-C5 -88°; C2-C4-C5-C6 -60°; C4-C5-C6-N7 -87°; C6-N7-O8-H20 178°; C5-C6-S9-C10 -126°	1.17
3	C1-C2-C4-C5 -179°; C2-C4-C5-C6 -63°; C4-C5-C6-N7 -37°; C6-N7-O8-H20 179°; C5-C6-S9-C10 -117°	1.21
4	C1-C2-C4-C5 179°; C2-C4-C5-C6 180°; C4-C5-C6-N7 -109°; C6-N7-O8-H20 -178°; C5-C6-S9-C10 128°	1.75